Calculated proton affinities (gas phase, 298.15 K, from a machine-learned potential, ±2 kJ/mol)

CC(=O)Oc1cccc(C(=O)OC[N+](=O)[O-])c1:

ion formed: atom | proton affinity (kJ/mol)
CC(=[OH+])Oc1cccc(C(=O)OC[N+](=O)[O-])c1: O | 819
CC(=O)Oc1cccc(C(=[OH+])OC[N+](=O)[O-])c1: O | 813

NC(=O)C=CCc1ccccc1:

NC(=[OH+])C=CCc1ccccc1: O | 900

COC(=O)CC(C)(C)Br:

COC(=[OH+])CC(C)(C)Br: O | 854
C[OH+]C(=O)CC(C)(C)Br: O | 781

CC1=NNCC1:

CC1=N[NH2+]CC1: N | 917
CC1=[NH+]NCC1: N | 916

Cc1cccc(S(C)(=O)=O)c1CO:

Cc1cccc(S(C)(=O)=[OH+])c1CO: O | 870

COc1cccc2cc(C=O)[nH]c12:

COc1cccc2cc(C=[OH+])[nH]c12: O | 886
C[OH+]c1cccc2cc(C=O)[nH]c12: O | 769